## Bracelet cut from silicon, H82Si49, heated, 1.5 ps at each temperature, computed

temperature (K): 300, 700, 1100, 1600, 2200
bonds left from before heating: 100%, 100%, 100%, 100%, 100%
pieces: 1, 1, 1, 1, 1
outcome: holds its shape, holds its shape, holds its shape, holds its shape, bends but holds

---

## Wagon cut from gold, Au54

Root-mean-square spreads of the atoms along three axes (Å): as cut 4.8 × 4.0 × 2.1, relaxed 3.1 × 2.9 × 2.1

Energy released: 33.6 eV, error not measured